Calculated positions (Å), displacements from the relaxed shape (Å), forces (eV/Å, ±0.009) and work on the way back, half of force times distance (eV), distorted molecules. Atoms in the order of the SMILES, hydrogens last

N#Cc1ccc([C@H]2C[C@H]2S)cc1:

atom x y z dx dy dz Fx Fy Fz work
N1 3.387 0.613 3.878 0.001 0.023 0.036 0.754 0.143 1.007 -0.020
C2 2.756 0.367 2.952 0.064 -0.048 0.020 -2.280 -0.387 -3.346 0.097
C3 1.839 0.134 1.711 0.003 -0.063 -0.091 2.136 -0.524 6.091 0.257
C4 0.906 -0.845 1.858 0.015 -0.017 0.028 -0.881 1.093 -4.185 0.074
C5 0.045 -1.069 0.761 -0.022 -0.032 0.027 -0.043 -0.082 0.690 -0.011
C6 0.132 -0.268 -0.329 -0.034 -0.036 0.070 1.018 1.995 -1.960 0.122
C7 -0.707 -0.406 -1.578 -0.007 0.006 0.014 4.245 -1.119 0.566 0.014
C8 -1.995 -1.104 -1.588 -0.003 0.065 -0.031 -0.935 -6.018 -0.387 0.188
C9 -1.912 0.295 -1.669 0.111 -0.031 0.046 -4.709 4.522 -3.192 0.405
S10 -2.695 1.191 -0.377 -0.016 -0.066 -0.026 0.475 0.741 0.506 0.035
C11 1.096 0.832 -0.343 -0.028 0.045 0.073 -3.303 -1.309 -4.632 0.152
C12 1.871 1.006 0.701 -0.083 -0.001 0.031 4.335 4.230 -1.054 0.198
H13 0.799 -1.418 2.659 -0.009 0.035 -0.048 -0.015 -2.180 3.382 0.119
H14 -0.718 -1.831 0.749 -0.060 0.006 -0.014 0.084 -0.232 0.342 0.006
H15 -0.125 -0.407 -2.512 0.029 0.052 0.013 -0.183 -0.149 0.559 0.003
H16 -2.316 -1.591 -0.670 0.007 -0.037 -0.065 0.132 0.546 0.226 0.017
H17 -2.252 -1.877 -2.395 0.001 -0.104 0.017 0.398 1.891 0.639 0.093
H18 -2.249 0.700 -2.686 0.015 -0.011 0.009 0.944 -0.390 1.446 -0.016
H19 -1.761 2.166 -0.405 0.019 -0.083 -0.034 -0.387 0.012 0.267 0.009
H20 1.198 1.433 -1.341 -0.015 0.018 -0.048 -0.267 -0.980 2.195 0.059
H21 2.671 1.855 0.582 -0.019 0.058 -0.071 -1.519 -1.803 0.841 0.068

Sum of the work: 1.870 eV. Energy above the relaxed shape: 1.860 eV

CC(=O)CCF:

atom x y z dx dy dz Fx Fy Fz work
C1 0.637 -1.908 -0.067 0.000 0.000 0.000 1.682 3.091 -0.945 0.000
C2 -0.283 -0.742 0.173 0.000 0.000 0.000 0.047 0.095 -0.023 0.000
O3 -1.405 -0.885 0.609 0.000 0.000 0.000 0.007 -0.025 0.000 0.000
C4 0.261 0.629 -0.158 0.000 0.000 0.000 -0.023 -0.007 0.008 0.000
C5 -0.739 1.722 0.126 0.000 0.000 0.000 0.009 0.014 -0.012 0.000
F6 -0.164 2.947 -0.193 0.000 0.000 0.000 -0.011 -0.012 0.003 0.000
H7 1.548 -1.789 0.518 0.000 0.000 0.000 0.022 0.055 -0.018 0.000
H8 0.180 -2.759 0.183 0.040 0.074 -0.021 -1.759 -3.268 0.959 0.166
H9 0.932 -1.937 -1.117 0.000 0.000 0.000 0.018 0.051 0.022 0.000
H10 0.552 0.647 -1.211 0.000 0.000 0.000 0.005 0.003 -0.003 0.000
H11 1.175 0.795 0.415 0.000 0.000 0.000 -0.001 -0.001 0.000 0.000
H12 -1.018 1.744 1.176 0.000 0.000 0.000 -0.001 0.002 0.002 0.000
H13 -1.639 1.606 -0.475 0.000 0.000 0.000 0.004 0.001 0.006 0.000

Sum of the work: 0.166 eV. Energy above the relaxed shape: 0.153 eV